## Electron affinities of radicals (calculated, gas phase, 298.15 K, machine-learned potential, ±1.9 kJ/mol)

radical: anion | electron affinity (kJ/mol)
- [NH]CC1CCCS1: [NH-]CC1CCCS1 | 97.3
- CN1CCN(C[NH])CC1: CN1CCN(C[NH-])CC1 | 107.2